Calculated positions (Å), relaxed molecules. Atoms in no particular order

atom,x (Å),y (Å),z (Å)
C1,-0.410,-0.047,0.379
H2,-1.554,1.141,1.717
C3,-2.597,2.031,-0.558
C4,1.868,0.535,-0.214
C5,4.220,-0.160,-1.536
H6,3.962,0.795,-1.999
O7,-1.478,-0.959,3.038
C8,-2.177,-0.872,1.890
C9,1.999,-0.663,-0.908
C10,-1.725,0.297,1.049
H11,-1.795,-1.751,3.490
H12,-2.851,-0.070,-0.772
H13,5.010,-0.637,-2.107
H14,1.049,-2.482,-1.504
C15,-2.801,0.664,0.035
O16,-1.810,2.845,-0.140
C17,-0.263,-1.246,-0.327
H18,-3.795,0.661,0.493
O19,3.125,-1.053,-1.562
H20,4.565,0.015,-0.515
H21,-1.085,-1.949,-0.373
C22,0.926,-1.555,-0.962
H23,0.560,1.769,0.952
H24,2.678,1.244,-0.161
O25,-3.037,-1.661,1.590
C26,0.663,0.830,0.425
H27,-3.246,2.274,-1.417

Bonds of each atom but hydrogen, with their lengths:
C1: C10 1.515, C17 1.399, C26 1.387
C3: C15 1.504, O16 1.207, H27 1.104
C4: C9 1.391, H24 1.078, C26 1.395
C5: H6 1.092, H13 1.085, O19 1.413, H20 1.092
O7: C8 1.347, H11 0.965
C8: O7 1.347, C10 1.509, O25 1.205
C9: C4 1.391, O19 1.359, C22 1.396
C10: C1 1.515, H2 1.090, C8 1.509, C15 1.523
C15: C3 1.504, C10 1.523, H12 1.092, H18 1.094
O16: C3 1.207
C17: C1 1.399, H21 1.083, C22 1.383
O19: C5 1.413, C9 1.359
C22: C9 1.396, H14 1.081, C17 1.383
O25: C8 1.205
C26: C1 1.387, C4 1.395, H23 1.082

Double bonds: C3=O16, C8=O25
Aromatic bonds: C1:C17, C1:C26, C4:C9, C4:C26, C9:C22, C17:C22

C10 [C@@H]: H2, C15, C8 clockwise seen from C1

SMILES: COc1ccc([C@@H](CC=O)C(=O)O)cc1

Atoms in the order of the SMILES: C5, O19, C9, C4, C26, C1, C10, C15, C3, O16, C8, O25, O7, C17, C22


atom,x (Å),y (Å),z (Å)
F1,-2.874,0.637,-1.930
H2,2.090,-2.373,1.009
H3,-2.914,0.189,0.036
C4,-2.360,0.835,-0.645
N5,0.882,-0.807,0.365
H6,0.479,-2.850,0.476
C7,1.039,-2.092,1.018
H8,-2.561,1.879,-0.397
C9,-0.465,-0.452,0.182
C10,-0.904,0.530,-0.619
C11,1.705,0.215,0.996
H12,1.600,1.161,0.477
H13,0.922,0.819,-1.694
H14,-1.193,-1.046,0.731
H15,0.695,-2.078,2.063
H16,2.749,-0.091,0.949
H17,0.207,2.318,-1.087
H18,1.434,0.364,2.050
C19,-0.017,1.338,-1.515
H20,-0.513,1.505,-2.470

Bonds of each atom but hydrogen, with their lengths:
F1: C4 1.398
C4: F1 1.398, H3 1.090, H8 1.092, C10 1.488
N5: C7 1.450, C9 1.405, C11 1.456
C7: H2 1.088, N5 1.450, H6 1.087, H15 1.100
C9: N5 1.405, C10 1.341, H14 1.088
C10: C4 1.488, C9 1.341, C19 1.497
C11: N5 1.456, H12 1.084, H16 1.089, H18 1.098
C19: C10 1.497, H13 1.088, H17 1.093, H20 1.089

Double bond: C9=C10

C10=C9 E: C4 and N5 on opposite sides

SMILES: C/C(=C\N(C)C)CF

Atoms in the order of the SMILES: C19, C10, C9, N5, C7, C11, C4, F1


atom,x (Å),y (Å),z (Å)
C1,-1.071,0.777,2.799
H2,-1.588,-3.546,-2.206
F3,3.681,-1.088,-0.499
F4,4.095,0.607,-1.766
C5,-2.720,2.564,3.093
C6,3.135,-0.243,-1.385
C7,-1.825,1.819,2.257
C8,-1.717,2.135,0.901
O9,-0.516,-2.618,-0.063
C10,-0.848,1.414,0.097
H11,1.580,1.184,-1.537
H12,-1.172,0.531,3.846
C13,0.877,-0.390,-0.238
H14,0.361,-0.764,2.391
H15,-0.773,1.652,-0.956
C16,-0.487,-2.084,-1.139
C17,1.977,0.508,-0.781
F18,2.795,-0.963,-2.456
H19,-2.310,2.939,0.490
O20,0.193,-0.936,-1.376
H21,-1.976,-1.865,-2.631
H22,-0.475,-2.575,-3.211
N23,-3.445,3.167,3.766
C24,-0.207,0.060,1.982
C25,-1.176,-2.559,-2.380
H26,1.304,-1.208,0.339
H27,2.386,1.106,0.031
C28,-0.083,0.377,0.633

Bonds of each atom but hydrogen, with their lengths:
C1: C7 1.396, H12 1.080, C24 1.389
F3: C6 1.341
F4: C6 1.338
C5: C7 1.434, N23 1.159
C6: F3 1.341, F4 1.338, C17 1.507, F18 1.335
C7: C1 1.396, C5 1.434, C8 1.397
C8: C7 1.397, C10 1.386, H19 1.080
O9: C16 1.202
C10: C8 1.386, H15 1.082, C28 1.396
C13: C17 1.520, O20 1.436, H26 1.088, C28 1.506
C16: O9 1.202, O20 1.355, C25 1.497
C17: C6 1.507, H11 1.089, C13 1.520, H27 1.088
F18: C6 1.335
O20: C13 1.436, C16 1.355
N23: C5 1.159
C24: C1 1.389, H14 1.081, C28 1.391
C25: H2 1.084, C16 1.497, H21 1.088, H22 1.087
C28: C10 1.396, C13 1.506, C24 1.391

Double bond: O9=C16
Triple bond: C5#N23
Aromatic bonds: C1:C7, C1:C24, C7:C8, C8:C10, C10:C28, C24:C28

C13 [C@@H]: H26, C17, C28 clockwise seen from O20

SMILES: CC(=O)O[C@@H](CC(F)(F)F)c1ccc(C#N)cc1

Atoms in the order of the SMILES: C25, C16, O9, O20, C13, C17, C6, F3, F18, F4, C28, C10, C8, C7, C5, N23, C1, C24


atom,x (Å),y (Å),z (Å)
C1,3.220,1.618,-0.452
H2,0.161,-0.399,1.872
C3,-3.068,-1.214,0.187
N4,-2.819,-3.201,-2.920
H5,-2.277,0.420,2.051
H6,3.816,2.378,-0.965
C7,-3.379,-2.121,-0.819
H8,-0.213,0.064,-1.089
C9,-1.409,-1.444,-2.013
H10,2.772,3.029,1.112
H11,1.385,2.150,-0.788
N12,-0.234,0.495,1.621
C13,2.098,1.119,1.787
C14,-1.616,0.584,1.198
H15,-1.762,1.606,0.854
C16,-1.936,-0.411,0.111
H17,3.747,0.670,-0.563
H18,2.342,-0.592,0.702
N19,2.295,-0.324,1.678
C20,-1.108,-0.540,-1.005
H21,-3.791,-3.445,-3.000
H22,2.182,1.372,2.847
C23,-2.552,-2.245,-1.934
O24,1.966,1.442,-1.092
H25,4.074,1.905,1.484
H26,-3.721,-1.137,1.048
C27,0.655,1.478,1.410
C28,3.090,1.991,1.018
O29,0.360,2.591,0.980
H30,3.165,-0.597,2.110
H31,-4.262,-2.741,-0.736
H32,-2.429,-2.976,-3.821
H33,-0.753,-1.533,-2.870

Bonds of each atom but hydrogen, with their lengths:
C1: H6 1.094, H17 1.090, O24 1.419, C28 1.522
C3: C7 1.390, C16 1.390, H26 1.083
N4: H21 1.005, C23 1.399, H32 1.007
C7: C3 1.390, C23 1.394, H31 1.082
C9: C20 1.387, C23 1.398, H33 1.083
N12: H2 1.009, C14 1.448, C27 1.342
C13: N19 1.460, H22 1.093, C27 1.534, C28 1.528
C14: H5 1.092, N12 1.448, H15 1.088, C16 1.508
C16: C3 1.390, C14 1.508, C20 1.396
N19: C13 1.460, H18 1.013, H30 1.009
C20: H8 1.083, C9 1.387, C16 1.396
C23: N4 1.399, C7 1.394, C9 1.398
O24: C1 1.419, H11 0.965
C27: N12 1.342, C13 1.534, O29 1.229
C28: C1 1.522, H10 1.090, C13 1.528, H25 1.092
O29: C27 1.229

Double bond: C27=O29
Aromatic bonds: C3:C7, C3:C16, C7:C23, C9:C20, C9:C23, C16:C20

C13 [C@@H]: H22, N19, C28 clockwise seen from C27

SMILES: Nc1ccc(CNC(=O)[C@@H](N)CCO)cc1

Atoms in the order of the SMILES: N4, C23, C7, C3, C16, C14, N12, C27, O29, C13, N19, C28, C1, O24, C20, C9


atom,x (Å),y (Å),z (Å)
O1,1.230,-0.409,-1.896
C2,-0.711,-0.669,-0.273
H3,0.111,2.217,0.682
H4,-1.127,0.893,-2.907
H5,1.901,-0.981,2.363
C6,0.800,1.422,0.958
C7,1.291,-1.267,1.507
P8,-0.128,-0.101,1.393
H9,1.340,1.740,1.851
C10,0.105,-0.259,-1.510
N11,-0.988,0.381,-2.051
H12,1.517,1.259,0.153
H13,0.924,-2.278,1.680
Br14,-2.692,1.581,-0.087
H15,1.904,-1.252,0.606
H16,-2.735,-0.573,-1.265
C17,-1.888,0.043,-0.988
H18,-0.857,-1.747,-0.213

Bonds of each atom but hydrogen, with their lengths:
O1: C10 1.199
C2: P8 1.854, C10 1.538, C17 1.550, H18 1.089
C6: H3 1.088, P8 1.836, H9 1.091, H12 1.090
C7: H5 1.089, P8 1.840, H13 1.089, H15 1.090
P8: C2 1.854, C6 1.836, C7 1.840
C10: O1 1.199, C2 1.538, N11 1.377
N11: H4 1.007, C10 1.377, C17 1.433
Br14: C17 1.955
C17: C2 1.550, N11 1.433, Br14 1.955, H16 1.083

Double bond: O1=C10

SMILES: CP(C)[C@@H]1C(=O)N[C@@H]1Br

Atoms in the order of the SMILES: C7, P8, C6, C2, C10, O1, N11, C17, Br14


atom,x (Å),y (Å),z (Å)
C1,-1.287,-0.019,-1.892
H2,-1.490,0.368,0.711
H3,0.252,-2.779,-2.392
C4,0.646,0.519,0.877
H5,1.489,-0.089,1.216
H6,-1.007,-2.060,-3.416
H7,2.439,2.609,1.020
H8,2.504,1.875,2.613
O9,-0.469,2.210,2.138
H10,1.710,3.453,2.414
C11,-0.589,-1.453,-0.026
H12,-1.405,0.831,-1.237
C13,0.579,1.785,1.706
C14,1.889,2.487,1.952
S15,-0.130,-2.924,0.520
H16,-1.507,0.136,-2.939
C17,-0.648,-0.287,0.928
H18,0.884,0.817,-0.149
C19,-0.896,-1.229,-1.453
H20,-1.421,-3.196,-2.119
H21,-0.787,-0.671,1.935
C22,-0.762,-2.380,-2.405

Bonds of each atom but hydrogen, with their lengths:
C1: H12 1.080, H16 1.081, C19 1.345
C4: H5 1.093, C13 1.515, C17 1.525, H18 1.095
O9: C13 1.211
C11: S15 1.635, C17 1.508, C19 1.477
C13: C4 1.515, O9 1.211, C14 1.506
C14: H7 1.089, H8 1.091, H10 1.086, C13 1.506
S15: C11 1.635
C17: H2 1.089, C4 1.525, C11 1.508, H21 1.087
C19: C1 1.345, C11 1.477, C22 1.500
C22: H3 1.090, H6 1.088, C19 1.500, H20 1.087

Double bonds: C1=C19, O9=C13, C11=S15

SMILES: C=C(C)C(=S)CCC(C)=O

Atoms in the order of the SMILES: C1, C19, C22, C11, S15, C17, C4, C13, C14, O9